Calculated positions (nm), a relaxed molecule. Atoms in the order of the SMILES, hydrogens last

## OCCC[C@H](O)[C@H](O)[C@H]1CO1

C5 [C@H]: H19, O6, C7 anticlockwise seen from C4
C7 [C@H]: H21, O8, C9 anticlockwise seen from C5

25
OCCC[C@H](O)[C@H](O)[C@H]1CO1
O 0.1401 -0.1616 0.1574
C 0.0220 -0.2429 0.1572
C -0.0965 -0.1599 0.1129
C -0.1035 -0.1241 -0.0357
C -0.0046 -0.0211 -0.0895
O 0.1276 -0.0705 -0.1023
C -0.0026 0.1075 -0.0077
O -0.1354 0.1529 0.0086
C 0.0818 0.2129 -0.0753
C 0.0245 0.3026 -0.1749
O 0.0468 0.3474 -0.0398
H 0.2132 -0.2138 0.1910
H 0.0045 -0.2804 0.2583
H 0.0357 -0.3284 0.0903
H -0.1856 -0.2186 0.1365
H -0.1021 -0.0700 0.1744
H -0.2036 -0.0852 -0.0552
H -0.0919 -0.2147 -0.0958
H -0.0363 0.0043 -0.1908
H 0.1544 -0.1014 -0.0146
H 0.0426 0.0860 0.0899
H -0.1286 0.2459 0.0333
H 0.1881 0.1931 -0.0781
H -0.0797 0.2917 -0.2018
H 0.0891 0.3485 -0.2484